Deprotonation enthalpies of CC(C)(C)CC=CS (calculated, gas phase, 298.15 K, from a machine-learned potential, ±1.9 kJ/mol)

ion formed: atom, deprotonation enthalpy (kJ/mol)
CC(C)(C)CC=C[S-]: S, 1433.4